**Conformers, calculated (isolated molecules, atoms numbered as in the SMILES, hydrogens last, ±0.1 kcal/mol)**

C=C(CO/C=C/c1ccc(N)cc1)SC:

conformer,shape,energy above the lowest (kcal/mol)
1,C1-C2-C3-O4 -9°; C2-C3-O4-C5 -80°; C3-O4-C5-C6 6°; C5-C6-C7-C8 23°; C9-C10-N11-H24 155°,0.00
2,C1-C2-C3-O4 -7°; C2-C3-O4-C5 -81°; C3-O4-C5-C6 6°; C5-C6-C7-C8 -156°; C9-C10-N11-H24 -157°,0.00
3,C1-C2-C3-O4 -8°; C2-C3-O4-C5 -178°; C3-O4-C5-C6 -2°; C5-C6-C7-C8 -24°; C9-C10-N11-H24 -156°,0.07
4,C1-C2-C3-O4 8°; C2-C3-O4-C5 -179°; C3-O4-C5-C6 0°; C5-C6-C7-C8 -21°; C9-C10-N11-H24 157°,0.10
5,C1-C2-C3-O4 -104°; C2-C3-O4-C5 -179°; C3-O4-C5-C6 0°; C5-C6-C7-C8 -162°; C9-C10-N11-H24 -156°,0.10

C=C(CO/C=C\c1ccc(N)cc1)SC:

conformer,shape,energy above the lowest (kcal/mol)
1,C1-C2-C3-O4 117°; C2-C3-O4-C5 -64°; C3-O4-C5-C6 165°; C5-C6-C7-C8 -167°; C9-C10-N11-H24 27°,0.00
2,C1-C2-C3-O4 122°; C2-C3-O4-C5 -68°; C3-O4-C5-C6 168°; C5-C6-C7-C8 10°; C9-C10-N11-H24 157°,0.06
3,C1-C2-C3-O4 126°; C2-C3-O4-C5 171°; C3-O4-C5-C6 -156°; C5-C6-C7-C8 176°; C9-C10-N11-H24 -156°,0.18
4,C1-C2-C3-O4 106°; C2-C3-O4-C5 162°; C3-O4-C5-C6 -171°; C5-C6-C7-C8 -7°; C9-C10-N11-H24 27°,0.82
5,C1-C2-C3-O4 106°; C2-C3-O4-C5 167°; C3-O4-C5-C6 -174°; C5-C6-C7-C8 175°; C9-C10-N11-H24 -27°,0.84

C=C(CO/C=C/c1ccc(OC)cc1)C(=O)OC:

conformer,shape,energy above the lowest (kcal/mol)
1,C1-C2-C3-O4 -1°; C2-C3-O4-C5 -178°; C3-O4-C5-C6 -2°; C5-C6-C7-C8 -22°; C9-C10-O11-C12 -179°,0.00
2,C1-C2-C3-O4 0°; C2-C3-O4-C5 -178°; C3-O4-C5-C6 -1°; C5-C6-C7-C8 159°; C9-C10-O11-C12 0°,0.50
3,C1-C2-C3-O4 3°; C2-C3-O4-C5 81°; C3-O4-C5-C6 -5°; C5-C6-C7-C8 11°; C9-C10-O11-C12 -180°,0.76
4,C1-C2-C3-O4 1°; C2-C3-O4-C5 83°; C3-O4-C5-C6 -8°; C5-C6-C7-C8 155°; C9-C10-O11-C12 0°,1.00
5,C1-C2-C3-O4 112°; C2-C3-O4-C5 177°; C3-O4-C5-C6 3°; C5-C6-C7-C8 28°; C9-C10-O11-C12 -179°,1.65